Tautomers (calculated, gas phase, 298.15 K, ±0.013 to 0.04 eV)

tautomer A: tautomer B, ΔH (A to B) (eV), ΔG (A to B) (eV), B at equilibrium (%)
N=CCC=C[SiH3]: NC=CC=C[SiH3], -0.221, -0.206, >99
C=C(O)C1(CCN)CC(NO)(C(C)(C)C)C1=C(N)O: CC(=O)C1(CCN)CC(NO)(C(C)(C)C)C1C(N)=O, -1.550, -1.548, >99
CC(=O)C1(CCN)CC(NO)(C(C)(C)C)C1=C(N)O: CC(=O)C1(CCN)CC(NO)(C(C)(C)C)C1C(N)=O, -0.940, -0.944, >99
C=C(O)C1(CCN)CC(NO)(C(C)(C)C)C1C(N)=O: CC(=O)C1(CCN)CC(NO)(C(C)(C)C)C1C(N)=O, -0.563, -0.582, >99
C=C(O)C1(CCN)CC(NO)(C(C)(C)C)C1C(=N)O: CC(=O)C1(CCN)CC(NO)(C(C)(C)C)C1C(N)=O, -1.154, -1.154, >99
O=C(O)C1C=CC(OC(F)(F)F)=C2N=NN=C21: O=C(O)c1ccc(OC(F)(F)F)c2[nH]nnc12, -1.659, -1.655, >99
O=C(O)c1ccc(OC(F)(F)F)c2nn[nH]c12: O=C(O)c1ccc(OC(F)(F)F)c2[nH]nnc12, 0.156, 0.159, <1
O=C(O)c1ccc(OC(F)(F)F)c2n[nH]nc12: O=C(O)c1ccc(OC(F)(F)F)c2[nH]nnc12, -0.085, -0.088, 97